Conformers (computed, isolated molecules, atoms numbered as in the SMILES, hydrogens last, machine-learned potential, ±0.1 kcal/mol)

O=C(COC(F)(F)F)/N=C\c1ccccc1:

| conformer | shape | ΔE (kcal/mol) |
| --- | --- | --- |
| 1 | O1-C2-C3-O4 -173°; C2-C3-O4-C5 150°; C3-O4-C5-F6 -62°; O1-C2-N9-C10 109°; N9-C10-C11-C12 152° | 0.00 |
| 2 | O1-C2-C3-O4 -159°; C2-C3-O4-C5 -175°; C3-O4-C5-F6 61°; O1-C2-N9-C10 99°; N9-C10-C11-C12 -21° | 0.01 |
| 3 | O1-C2-C3-O4 -156°; C2-C3-O4-C5 -173°; C3-O4-C5-F6 -178°; O1-C2-N9-C10 99°; N9-C10-C11-C12 -20° | 0.03 |
| 4 | O1-C2-C3-O4 -7°; C2-C3-O4-C5 178°; C3-O4-C5-F6 180°; O1-C2-N9-C10 98°; N9-C10-C11-C12 161° | 0.81 |

O=C(COc1ccccc1)/N=C/F:

| conformer | shape | ΔE (kcal/mol) |
| --- | --- | --- |
| 1 | O1-C2-C3-O4 -149°; C2-C3-O4-C5 64°; C3-O4-C5-C6 -171°; O1-C2-N11-C12 76° | 0.00 |
| 2 | O1-C2-C3-O4 8°; C2-C3-O4-C5 75°; C3-O4-C5-C6 179°; O1-C2-N11-C12 -44° | 1.65 |
| 3 | O1-C2-C3-O4 -4°; C2-C3-O4-C5 79°; C3-O4-C5-C6 -5°; O1-C2-N11-C12 44° | 1.67 |
| 4 | O1-C2-C3-O4 -1°; C2-C3-O4-C5 179°; C3-O4-C5-C6 -179°; O1-C2-N11-C12 1° | 2.87 |

O=C(CS)/N=C\c1cccs1:

| conformer | shape | ΔE (kcal/mol) |
| --- | --- | --- |
| 1 | O1-C2-C3-S4 -22°; C2-C3-S4-H14 31°; O1-C2-N5-C6 94°; N5-C6-C7-C8 -2° | 0.00 |
| 2 | O1-C2-C3-S4 -15°; C2-C3-S4-H14 21°; O1-C2-N5-C6 87°; N5-C6-C7-C8 173° | 0.15 |
| 3 | O1-C2-C3-S4 101°; C2-C3-S4-H14 60°; O1-C2-N5-C6 90°; N5-C6-C7-C8 -15° | 1.87 |

O=C(C[N+](=O)[O-])/N=C/C1CC1:

| conformer | shape | ΔE (kcal/mol) |
| --- | --- | --- |
| 1 | O1-C2-C3-N4 -142°; C2-C3-N4-O5 -129°; O1-C2-N7-C8 56°; N7-C8-C9-C10 -144° | 0.00 |
| 2 | O1-C2-C3-N4 154°; C2-C3-N4-O5 -60°; O1-C2-N7-C8 -46°; N7-C8-C9-C10 41° | 0.01 |
| 3 | O1-C2-C3-N4 145°; C2-C3-N4-O5 128°; O1-C2-N7-C8 -49°; N7-C8-C9-C10 -147° | 0.02 |
| 4 | O1-C2-C3-N4 6°; C2-C3-N4-O5 -93°; O1-C2-N7-C8 -35°; N7-C8-C9-C10 30° | 0.59 |

O=C(C[N+](=O)[O-])/N=C\C1CC1:

| conformer | shape | ΔE (kcal/mol) |
| --- | --- | --- |
| 1 | O1-C2-C3-N4 -145°; C2-C3-N4-O5 55°; O1-C2-N7-C8 73°; N7-C8-C9-C10 -149° | 0.00 |
| 2 | O1-C2-C3-N4 -16°; C2-C3-N4-O5 99°; O1-C2-N7-C8 65°; N7-C8-C9-C10 145° | 1.13 |
| 3 | O1-C2-C3-N4 165°; C2-C3-N4-O5 -67°; O1-C2-N7-C8 -74°; N7-C8-C9-C10 49° | 2.51 |

O=C(C[N+](=O)[O-])/N=C/Cc1ccccc1:

| conformer | shape | ΔE (kcal/mol) |
| --- | --- | --- |
| 1 | O1-C2-C3-N4 -8°; C2-C3-N4-O5 -86°; O1-C2-N7-C8 45°; N7-C8-C9-C10 -115°; C8-C9-C10-C11 77° | 0.00 |
| 2 | O1-C2-C3-N4 5°; C2-C3-N4-O5 88°; O1-C2-N7-C8 -44°; N7-C8-C9-C10 115°; C8-C9-C10-C11 104° | 0.00 |
| 3 | O1-C2-C3-N4 6°; C2-C3-N4-O5 87°; O1-C2-N7-C8 -42°; N7-C8-C9-C10 119°; C8-C9-C10-C11 96° | 0.03 |
| 4 | O1-C2-C3-N4 -5°; C2-C3-N4-O5 92°; O1-C2-N7-C8 41°; N7-C8-C9-C10 115°; C8-C9-C10-C11 -61° | 0.12 |